**Calculated isomers (gas phase, 298.15 K)**

C11H11ClO3 (±0.2 kcal/mol):

isomer: ΔH relative to the lowest isomer listed (kcal/mol)
- O=C1OC[C@H](CCl)[C@H]1Oc1ccccc1: 0.0
- O=C1OC[C@H](CCl)[C@@H]1Oc1ccccc1: 0.6

C13H26Br2N2OSi2 (±0.3 kcal/mol):

- C[Si](C)(C)[C@H]1CN(CCO)[C@@H](Br)[C@]1(Br)[Si](C)(C)CC#N: 0.3
- C[Si](C)(C)[C@H]1CN(CCO)[C@H](Br)[C@]1(Br)[Si](C)(C)CC#N: 0.0
- C[Si](C)(C)[C@H]1CN(CCO)[C@H](Br)[C@@]1(Br)[Si](C)(C)CC#N: 0.3

C9H11N (±0.5 kcal/mol):

- N/C=C\Cc1ccccc1: 0.1
- C#C/C=C/C=C/C=C/CN: 62.4
- c1ccc([C@H]2CCN2)cc1: 13.0
- C=CCc1ccc(N)cc1: 0.0
- c1cncc(C2CCC2)c1 (3-cyclobutylpyridine): 10.7

C5H7BrF2O2 (±0.5 kcal/mol):

- O=C(O)CC[C@H](Br)C(F)F: 1.2
- O=C(O)C[C@H](Br)CC(F)F: 0.0
- COC(=O)[C@H](Br)CC(F)F: 13.4

C9H11NO (±0.5 kcal/mol):

- NCC=C=CCc1ccco1: 29.9
- COC/C=C/C=C/C=C\C#N: 23.9
- CC#CCC=C=CNC(C)=O: 38.8
- N#CCC(=O)/C=C/C1CCC1: 12.2
- C=C/C=C/C=C/C=C/C(N)=O: 0.0
- N#CC/C=C/C=C/C=C/CO: 15.8

C11H14O2S (±0.2 kcal/mol):

- Cc1ccc([C@H](O)/C=C\[S@](C)=O)cc1: 2.3
- Cc1ccc([C@H](O)/C=C/[S@@](C)=O)cc1: 0.0
- Cc1ccc([C@H](O)/C=C/[S@](C)=O)cc1: 0.0
- Cc1ccc([C@H](O)/C=C\[S@@](C)=O)cc1: 1.4